Reaction energies, computed (gas phase, 298.15 K, from a machine-learned potential, ±0.04 eV):

| reaction | type | ΔH (eV) | ΔG (eV) | log10 K |
| --- | --- | --- | --- | --- |
| C=CC1NCCc2cc(S(N)(=O)=O)ccc21 + water (O) = CC(O)C1NCCc2cc(S(N)(=O)=O)ccc21 | addition of water to the C=C bond | -0.558 | -0.049 | 0.8 |
| C=CC1NCCc2cc(S(N)(=O)=O)ccc21 + 1,3-butadiene (C=CC=C) = NS(=O)(=O)c1ccc2c(c1)CCNC2C1CC=CCC1 | Diels-Alder reaction with 1,3-butadiene | -1.676 | -1.012 | 17.1 |